**Computed conformers (isolated molecules, atoms numbered as in the SMILES, hydrogens last, ±0.4 kJ/mol)**

**C=C(C)[C@H]1CC[C@@H]1F**

conformer: shape, energy above the lowest (kJ/mol)
- 1: C1-C2-C4-C5 10°, 0.00
- 2: C1-C2-C4-C5 -2°, 13.21
- 3: C1-C2-C4-C5 -170°, 25.39

**C=CO[C@H](C=C)CN**

- 1: C1-C2-O3-C4 6°; C2-O3-C4-C5 -80°; O3-C4-C5-C6 -10°; O3-C4-C7-N8 59°; C4-C7-N8-H18 -59°, 0.00
- 2: C1-C2-O3-C4 7°; C2-O3-C4-C5 -82°; O3-C4-C5-C6 -7°; O3-C4-C7-N8 -62°; C4-C7-N8-H18 55°, 0.24
- 3: C1-C2-O3-C4 173°; C2-O3-C4-C5 -78°; O3-C4-C5-C6 -6°; O3-C4-C7-N8 -65°; C4-C7-N8-H18 179°, 2.48
- 4: C1-C2-O3-C4 -1°; C2-O3-C4-C5 -158°; O3-C4-C5-C6 134°; O3-C4-C7-N8 -171°; C4-C7-N8-H18 174°, 4.66
- 5: C1-C2-O3-C4 2°; C2-O3-C4-C5 -80°; O3-C4-C5-C6 -140°; O3-C4-C7-N8 -63°; C4-C7-N8-H18 -180°, 6.39

**C[C@](N)(CO)OB(O)c1cc2c(c(C(F)F)c1)C[C@@H]([N+](=O)[O-])N2**

- 1: C1-C2-N3-H27 -173°; C1-C2-C4-O5 64°; C2-C4-O5-H31 -180°; C1-C2-O6-B7 -74°; C2-O6-B7-O8 -11°; hydrogen bond O8-H···N3 1.92 Å, 0.00
- 2: C1-C2-N3-H27 51°; C1-C2-C4-O5 -172°; C2-C4-O5-H31 -57°; C1-C2-O6-B7 -162°; C2-O6-B7-O8 19°; hydrogen bond O8-H···N3 1.92 Å, 7.90
- 3: C1-C2-N3-H27 57°; C1-C2-C4-O5 -58°; C2-C4-O5-H31 175°; C1-C2-O6-B7 -67°; C2-O6-B7-O8 -5°, 13.82
- 4: C1-C2-N3-H27 57°; C1-C2-C4-O5 -64°; C2-C4-O5-H31 -52°; C1-C2-O6-B7 -70°; C2-O6-B7-O8 -2°, 19.48
- 5: C1-C2-N3-H27 -148°; C1-C2-C4-O5 179°; C2-C4-O5-H31 60°; C1-C2-O6-B7 -62°; C2-O6-B7-O8 14°, 21.86